Calculated reaction energies (isolated molecules, 298.15 K, machine-learned potential, ±4 kJ/mol)

reaction: ΔH (kJ/mol); ΔG (kJ/mol)
- CC(C)(C)c1ccc2c(S(C)(=O)=O)c[nH]c2c1 + O[N+](=O)[O-] (nitric acid) -> CC(C)(C)c1ccc2c(S(C)(=O)=O)c([N+](=O)[O-])[nH]c2c1 + O (water): -93.3; -84.7
- CC(C)(C)c1ccc2c(S(C)(=O)=O)c[nH]c2c1 + ClCl (chlorine) -> CC(C)(C)c1ccc2c(S(=O)(=O)CCl)c[nH]c2c1 + Cl (hydrogen chloride): -98.0; -94.1
- CC(C)(C)c1ccc2c(S(C)(=O)=O)c[nH]c2c1 + ClCl (chlorine) -> CC(C)(C)c1cc(Cl)c2c(S(C)(=O)=O)c[nH]c2c1 + Cl (hydrogen chloride): -113.4; -109.0
- CC(C)(C)c1ccc2c(S(C)(=O)=O)c[nH]c2c1 + ClCl (chlorine) -> CC(C)(C)c1ccc2c(S(C)(=O)=O)c[nH]c2c1Cl + Cl (hydrogen chloride): -110.8; -107.1
- CC(C)(C)c1ccc2c(S(C)(=O)=O)c[nH]c2c1 + ClCl (chlorine) -> CC(C)(CCl)c1ccc2c(S(C)(=O)=O)c[nH]c2c1 + Cl (hydrogen chloride): -119.7; -115.9
- CC(C)(C)c1ccc2c(S(C)(=O)=O)c[nH]c2c1 + C (methane) -> CC (ethane) + CC(C)c1ccc2c(S(C)(=O)=O)c[nH]c2c1: 16.2; 8.9
- CC(C)(C)c1ccc2c(S(C)(=O)=O)c[nH]c2c1 + O[N+](=O)[O-] (nitric acid) -> CC(C)(C)c1cc([N+](=O)[O-])c2c(S(C)(=O)=O)c[nH]c2c1 + O (water): -110.2; -101.5
- CC(C)(C)c1ccc2cc[nH]c2c1 + ClCl (chlorine) -> CC(C)(C)c1cc2[nH]ccc2cc1Cl + Cl (hydrogen chloride): -106.9; -103.6
- CC(C)(C)c1ccc2cc[nH]c2c1 + ClCl (chlorine) -> CC(C)(CCl)c1ccc2cc[nH]c2c1 + Cl (hydrogen chloride): -121.0; -118.2
- CC(C)(C)c1ccc2cc[nH]c2c1 + C (methane) -> CC (ethane) + CC(C)c1ccc2cc[nH]c2c1: 16.0; 9.0
- CC(C)(C)c1ccc2cc[nH]c2c1 + O[N+](=O)[O-] (nitric acid) -> CC(C)(C)c1cc([N+](=O)[O-])c2cc[nH]c2c1 + O (water): -134.5; -127.9
- CC(C)(C)c1ccc2cc[nH]c2c1 + O[N+](=O)[O-] (nitric acid) -> CC(C)(C)c1ccc2cc[nH]c2c1[N+](=O)[O-] + O (water): -103.4; -96.0
- CC(C)(C)c1ccc2cc[nH]c2c1 + ClCl (chlorine) -> CC(C)(C)c1cc(Cl)c2cc[nH]c2c1 + Cl (hydrogen chloride): -128.2; -125.9
- CC(C)c1c[nH]c2cc(C(=O)O)ccc12 + C (methane) -> Cc1ccc2c(C(C)C)c[nH]c2c1 + O=CO (formic acid): 48.9; 37.2
- CC(C)c1c[nH]c2cc(C(=O)O)ccc12 + ClCl (chlorine) -> CC(C)c1c[nH]c2cc(C(=O)O)cc(Cl)c12 + Cl (hydrogen chloride): -121.7; -117.3
- CC(C)c1c[nH]c2cc(C(=O)O)ccc12 + CO (methanol) -> COC(=O)c1ccc2c(C(C)C)c[nH]c2c1 + O (water): -19.9; -14.5
- CC(C)c1c[nH]c2cc(C(=O)O)ccc12 + O[N+](=O)[O-] (nitric acid) -> CC(C)c1c([N+](=O)[O-])[nH]c2cc(C(=O)O)ccc12 + O (water): -119.7; -113.4
- CC(C)c1c[nH]c2cc(C(=O)O)ccc12 + C (methane) -> CCC (propane) + Cc1c[nH]c2cc(C(=O)O)ccc12: 14.4; 5.3
- CC(C)c1c[nH]c2cc(C(=O)O)ccc12 + O[N+](=O)[O-] (nitric acid) -> CC(C)c1c[nH]c2c([N+](=O)[O-])c(C(=O)O)ccc12 + O (water): -104.1; -96.1
- CC(C)c1c[nH]c2cc(C(=O)O)ccc12 + ClCl (chlorine) -> CC(CCl)c1c[nH]c2cc(C(=O)O)ccc12 + Cl (hydrogen chloride): -122.4; -118.2
- CC(C)c1c[nH]c2cc(C(=O)O)ccc12 + ClCl (chlorine) -> CC(C)(Cl)c1c[nH]c2cc(C(=O)O)ccc12 + Cl (hydrogen chloride): -136.6; -131.2
- CC(C)c1c[nH]c2cc(C(C)(C)C)ccc12 + O[N+](=O)[O-] (nitric acid) -> CC(C)c1c[nH]c2c([N+](=O)[O-])c(C(C)(C)C)ccc12 + O (water): -104.2; -96.4
- CC(C)c1c[nH]c2cc(C(C)(C)C)ccc12 + ClCl (chlorine) -> CC(CCl)c1c[nH]c2cc(C(C)(C)C)ccc12 + Cl (hydrogen chloride): -121.0; -118.4
- CC(C)c1c[nH]c2cc(C(C)(C)C)ccc12 + ClCl (chlorine) -> CC(C)c1c[nH]c2c(Cl)c(C(C)(C)C)ccc12 + Cl (hydrogen chloride): -114.3; -110.6
- CC(C)c1c[nH]c2cc(C(C)(C)C)ccc12 + ClCl (chlorine) -> CC(C)c1c[nH]c2cc(C(C)(C)CCl)ccc12 + Cl (hydrogen chloride): -119.2; -116.2
- CC(C)c1c[nH]c2cc(C(C)(C)C)ccc12 + ClCl (chlorine) -> CC(C)c1c[nH]c2cc(C(C)(C)C)c(Cl)cc12 + Cl (hydrogen chloride): -107.6; -104.0
- CC(C)c1c[nH]c2cc(C(C)(C)C)ccc12 + O[N+](=O)[O-] (nitric acid) -> CC(C)c1c[nH]c2cc(C(C)(C)C)cc([N+](=O)[O-])c12 + O (water): -122.1; -113.8
- CC(C)c1c[nH]c2cc(C(C)(C)C)ccc12 + C (methane) -> CC (ethane) + CCc1c[nH]c2cc(C(C)(C)C)ccc12: 17.7; 12.0